# Vibrations (calculated, isolated molecules, harmonic)

## CCC(=O)/C=C\CC(C)C, C9H16O

Frequencies (harmonic, cm-1): 30, 53, 66, 78, 164, 175, 213, 235, 247, 297, 318, 341, 378, 418, 446, 498, 586, 693, 730, 820, 848, 857, 902, 931, 968, 980, 998, 1016, 1030, 1064, 1092, 1150, 1154, 1155, 1201, 1248, 1285, 1288, 1315, 1368, 1375, 1379, 1406, 1420, 1421, 1452, 1463, 1485, 1496, 1500, 1501, 1507, 1510, 1517, 1667, 1744, 3023, 3026, 3027, 3030, 3055, 3055, 3062, 3094, 3101, 3108, 3109, 3114, 3132, 3137, 3144, 3168
Zero-point energy: 609.3 kJ/mol
Entropy at 298.15 K (vibrations below 60 cm^-1 counted as 60): 456.1 J/(mol K)
Rotational constants (GHz): 2.633, 0.617, 0.548

## CCC(=O)/C=C/CC(F)(F)F, C7H9F3O

Frequencies (harmonic, cm-1): 30, 51, 60, 83, 136, 163, 214, 248, 278, 280, 370, 407, 510, 538, 543, 573, 638, 666, 773, 788, 843, 877, 942, 1010, 1013, 1086, 1096, 1097, 1144, 1188, 1227, 1275, 1290, 1293, 1327, 1334, 1394, 1405, 1423, 1470, 1475, 1501, 1508, 1702, 1741, 3036, 3058, 3067, 3073, 3130, 3136, 3141, 3171, 3180
Zero-point energy: 400.8 kJ/mol
Entropy at 298.15 K (vibrations below 60 cm^-1 counted as 60): 453.3 J/(mol K)
Rotational constants (GHz): 2.606, 0.410, 0.386

## CCC(=O)/C=C/CC(N)=O, C7H11NO2

Frequencies (harmonic, cm-1): 24, 40, 63, 86, 146, 157, 180, 216, 257, 293, 313, 425, 500, 536, 540, 610, 634, 695, 770, 786, 847, 888, 959, 1012, 1015, 1077, 1095, 1096, 1128, 1192, 1230, 1271, 1290, 1310, 1321, 1395, 1419, 1422, 1463, 1470, 1501, 1508, 1630, 1697, 1736, 1771, 3035, 3037, 3057, 3074, 3098, 3134, 3139, 3165, 3189, 3610, 3752
Zero-point energy: 456.4 kJ/mol
Entropy at 298.15 K (vibrations below 60 cm^-1 counted as 60): 451.2 J/(mol K)
Rotational constants (GHz): 3.145, 0.502, 0.453

## CCC(=O)/C=C\CC(N)=O, C7H11NO2

Frequencies (harmonic, cm-1): 38, 65, 70, 114, 159, 175, 215, 269, 345, 357, 407, 446, 482, 542, 576, 654, 693, 726, 764, 822, 863, 903, 953, 1004, 1017, 1045, 1066, 1095, 1139, 1156, 1206, 1270, 1287, 1304, 1379, 1384, 1423, 1449, 1461, 1485, 1502, 1508, 1632, 1665, 1734, 1770, 3029, 3057, 3063, 3086, 3136, 3138, 3146, 3162, 3179, 3549, 3712
Zero-point energy: 459.8 kJ/mol
Entropy at 298.15 K (vibrations below 60 cm^-1 counted as 60): 434.2 J/(mol K)
Rotational constants (GHz): 3.239, 0.650, 0.575